Isomers of C14H13N, computed (isolated molecules, 298.15 K, ±3 kJ/mol)

{"isomer": "c1ccc(-c2cnccc2C2CC2)cc1", "enthalpy_above_the_lowest_of_these_kj_per_mol": 45}
{"isomer": "c1ccc(-c2cccc(C3CC3)n2)cc1", "enthalpy_above_the_lowest_of_these_kj_per_mol": 18}
{"isomer": "C=Cc1cnccc1Cc1ccccc1", "enthalpy_above_the_lowest_of_these_kj_per_mol": 17}
{"isomer": "C=Cc1ccncc1Cc1ccccc1", "enthalpy_above_the_lowest_of_these_kj_per_mol": 16}
{"isomer": "C=Cc1cccc(Cc2ccccc2)n1", "enthalpy_above_the_lowest_of_these_kj_per_mol": 0}